Conformers of CP(C)[C@H](O)/C=C/c1ccncc1, computed (isolated molecules, atoms numbered as in the SMILES, hydrogens last, machine-learned potential, ±0.1 kcal/mol)

conformer: shape, ΔE (kcal/mol)
1: C1-P2-C4-O5 50°; P2-C4-O5-H21 176°; P2-C4-C6-C7 111°; C6-C7-C8-C9 -179°, 0.00
2: C1-P2-C4-O5 -51°; P2-C4-O5-H21 178°; P2-C4-C6-C7 110°; C6-C7-C8-C9 -11°, 0.01
3: C1-P2-C4-O5 -49°; P2-C4-O5-H21 -64°; P2-C4-C6-C7 129°; C6-C7-C8-C9 -166°, 0.62
4: C1-P2-C4-O5 -176°; P2-C4-O5-H21 44°; P2-C4-C6-C7 112°; C6-C7-C8-C9 -167°, 0.67
5: C1-P2-C4-O5 -179°; P2-C4-O5-H21 45°; P2-C4-C6-C7 108°; C6-C7-C8-C9 164°, 0.70